## Computed deprotonation enthalpies (isolated molecules, 298.15 K, from a machine-learned potential, ±1.8 kJ/mol)

### C#CC(=O)C(=O)C(C)=O

ion formed	atom	deprotonation enthalpy (kJ/mol)
C#CC(=O)C(=O)C([CH2-])=O	C	1438
[C-]#CC(=O)C(=O)C(C)=O	C	1464

### C#CCOCOC

ion formed	atom	deprotonation enthalpy (kJ/mol)
[C-]#CCOCOC	C	1562

### O=C([SiH3])C(=O)S

ion formed	atom	deprotonation enthalpy (kJ/mol)
O=C([SiH3])C(=O)[S-]	S	1355

### COC=CS(C)=O

ion formed	atom	deprotonation enthalpy (kJ/mol)
[CH2-]S(=O)C=COC	C	1561